Distorted molecules: calculated positions (Å) and forces (eV/Å, ±0.009); atoms in the order of the SMILES, hydrogens last

CC(=O)N[C@@H](B(O)O)C(=O)O:

Energy above the relaxed shape: 4.655 eV

C1: at (1.193, 2.659, 1.413); force (-5.218, -0.993, -13.721)
C2: at (1.191, 1.427, 0.399); force (-0.857, -0.126, 0.225)
O3: at (2.003, 1.239, -0.481); force (0.174, 0.317, 0.503)
N4: at (0.110, 0.519, 0.500); force (1.093, 5.912, 4.500)
C5: at (0.108, -0.599, -0.152); force (-1.162, -7.782, -4.025)
B6: at (-1.043, -1.745, 0.383); force (0.419, 1.233, 0.506)
O7: at (-1.400, -2.869, -0.383); force (0.061, 1.965, 2.592)
O8: at (-1.557, -1.377, 1.679); force (-0.393, -2.864, -2.840)
C9: at (-0.286, -0.334, -1.596); force (2.625, -5.811, -0.403)
O10: at (-0.777, 0.592, -2.023); force (-2.701, 5.807, -1.482)
O11: at (-0.072, -1.397, -2.573); force (2.059, -4.358, 10.634)
H12: at (2.046, 2.959, 1.381); force (9.662, 3.715, 1.005)
H13: at (0.493, 3.418, 0.679); force (2.021, -1.592, 1.934)
H14: at (0.602, 2.446, 2.044); force (-6.685, -2.360, 9.640)
H15: at (-0.569, 0.642, 1.237); force (0.249, 0.093, 0.001)
H16: at (1.027, -1.278, -0.174); force (-0.556, 1.228, 0.097)
H17: at (-0.939, -2.824, -1.208); force (0.399, -0.039, -1.029)
H18: at (-2.202, -2.120, 1.819); force (0.599, 1.186, 0.491)
H19: at (-0.210, -1.003, -3.300); force (-1.788, 4.470, -8.627)

CCCN(C=O)CC(C)(C)C:

Energy above the relaxed shape: 5.845 eV

C1: at (-0.824, 3.486, -0.293); force (5.318, 2.551, -1.155)
C2: at (0.373, 2.770, 0.501); force (-2.511, -0.697, -7.910)
C3: at (0.905, 1.641, -0.403); force (-3.062, -3.057, 0.189)
N4: at (-0.245, 0.396, -0.683); force (4.786, 6.655, -2.361)
C5: at (-0.868, 0.600, -1.914); force (0.076, -3.487, 4.958)
O6: at (-1.762, -0.108, -2.223); force (-3.215, -1.767, -1.244)
C7: at (-0.567, -0.349, 0.429); force (-3.194, -2.650, -2.283)
C8: at (0.091, -1.728, 0.476); force (-2.544, -0.496, -1.005)
C9: at (1.562, -1.642, 0.669); force (0.224, 0.437, 2.432)
C10: at (-0.610, -2.448, 1.607); force (13.216, -0.084, 4.851)
C11: at (-0.330, -2.498, -0.875); force (10.924, -1.211, 4.138)
H12: at (-1.501, 2.771, -0.541); force (-2.629, -1.434, -0.142)
H13: at (-0.416, 3.917, -1.384); force (-0.787, -1.150, 2.805)
H14: at (-1.028, 4.377, 0.289); force (-1.165, -0.127, -0.124)
H15: at (1.190, 3.334, 0.458); force (3.102, 3.055, 0.886)
H16: at (0.067, 2.462, 1.383); force (-1.113, -1.503, 4.224)
H17: at (1.337, 1.810, -1.390); force (-0.427, 0.780, 0.189)
H18: at (1.627, 1.134, 0.157); force (1.284, -1.004, 0.710)
H19: at (-0.505, 1.213, -2.613); force (2.240, 3.185, -2.011)
H20: at (-1.683, -0.387, 0.391); force (0.263, -1.141, -0.293)
H21: at (-0.558, 0.129, 1.310); force (1.381, 2.277, 3.232)
H22: at (1.972, -2.622, 0.877); force (0.169, -0.237, -0.086)
H23: at (1.876, -0.966, 1.553); force (-0.682, -0.961, -1.251)
H24: at (1.987, -1.252, -0.195); force (1.136, 0.714, -1.584)
H25: at (-1.493, -2.514, 1.422); force (-10.479, -1.232, -1.672)
H26: at (-0.019, -3.525, 1.852); force (-1.944, 2.720, -0.764)
H27: at (-0.380, -1.785, 2.569); force (-0.872, -1.497, -1.625)
H28: at (0.240, -3.565, -0.586); force (-1.376, 2.195, -1.130)
H29: at (0.286, -2.107, -1.657); force (-0.678, 0.261, -0.986)
H30: at (-1.238, -2.735, -0.902); force (-7.442, -1.096, -0.987)